## Computed enthalpies of isomers (gas phase, 298.15 K)

### C5HF6NO2 (±0.6 kcal/mol)

{"isomer": "FC(F)(F)Oc1nocc1C(F)(F)F", "enthalpy_above_the_lowest_of_these_kcal_per_mol": 0.0}
{"isomer": "FC(F)(F)Oc1cc(C(F)(F)F)no1", "enthalpy_above_the_lowest_of_these_kcal_per_mol": 1.2}
{"isomer": "FC(F)(F)Oc1cc(C(F)(F)F)on1", "enthalpy_above_the_lowest_of_these_kcal_per_mol": 1.4}
{"isomer": "FC(F)(F)Oc1conc1C(F)(F)F", "enthalpy_above_the_lowest_of_these_kcal_per_mol": 5.6}

### C6H10O3 (±0.19 kcal/mol)

{"isomer": "COCC(=O)/C=C/CO", "enthalpy_above_the_lowest_of_these_kcal_per_mol": 0.0}
{"isomer": "COCC(=O)/C=C\\CO", "enthalpy_above_the_lowest_of_these_kcal_per_mol": 0.5}

### C15H21N3O (±0.3 kcal/mol)

{"isomer": "C=CC#CN1CCCN(C#C[C@H]2NCC[C@@H]2OC)C1", "enthalpy_above_the_lowest_of_these_kcal_per_mol": 0.0}
{"isomer": "C=CC#CN1CCCN(C#C[C@H]2NCC[C@H]2OC)C1", "enthalpy_above_the_lowest_of_these_kcal_per_mol": 1.3}